**Proton affinities (calculated, isolated molecules, 298.15 K, machine-learned potential, ±0.02 eV)**

CC(=O)Oc1cc(CN)ccn1:

ion formed: atom | proton affinity (eV)
- CC(=O)Oc1cc(CN)cc[nH+]1: N | 9.984
- CC(=O)Oc1cc(C[NH3+])ccn1: N | 9.389

CC(=O)Oc1cc(CO)ccn1:

- CC(=O)Oc1cc(CO)cc[nH+]1: N | 9.947
- CC(=O)Oc1cc(C[OH2+])ccn1: O | 8.046

CC(=O)Oc1cc(Cc2ccccc2)ccn1:

- CC(=O)Oc1cc(Cc2ccccc2)cc[nH+]1: N | 9.970